Reaction energies, computed (gas phase, 298.15 K, ±0.6 kcal/mol)

reaction	ΔH (kcal/mol)
C#Cc1ncc(O)cn1 + O[N+](=O)[O-] ⇌ C#Cc1ncc(O)c([N+](=O)[O-])n1 + O	-30.0
C#Cc1ncc(O)cn1 + C ⇌ C#C + Cc1ncc(O)cn1	2.4
N#CCPCN + C ⇌ CC#N + CPCN	2.1
N#CCPCN + ClCl ⇌ N#CC(Cl)PCN + Cl	-22.0
Cc1nccnc1Br + ClCl ⇌ ClCc1nccnc1Br + Cl	-24.6
Cc1nccnc1Br + O[N+](=O)[O-] ⇌ Cc1ncc([N+](=O)[O-])nc1Br + O	-25.5